Bond lengths and angles of C[Si](C)(C)[C@H]1C[C@@H](S(N)(=O)=O)CS1, calculated (gas phase, atoms numbered as in the SMILES, hydrogens last):

{"bond": "C1-Si2", "length_angstrom": 1.865}
{"bond": "Si2-C3", "length_angstrom": 1.864}
{"bond": "Si2-C4", "length_angstrom": 1.868}
{"bond": "Si2-C5", "length_angstrom": 1.890}
{"bond": "C5-C6", "length_angstrom": 1.528}
{"bond": "C6-C7", "length_angstrom": 1.528}
{"bond": "C7-S8", "length_angstrom": 1.777}
{"bond": "S8-N9", "length_angstrom": 1.647}
{"bond": "S8=O10", "length_angstrom": 1.430}
{"bond": "S8=O11", "length_angstrom": 1.429}
{"bond": "C7-C12", "length_angstrom": 1.521}
{"bond": "C12-S13", "length_angstrom": 1.827}
{"bond": "S13-C5", "length_angstrom": 1.833}

{"angle": "C1-Si2-C3", "value_degrees": 110.5}
{"angle": "C1-Si2-C4", "value_degrees": 110.4}
{"angle": "C1-Si2-C5", "value_degrees": 108.4}
{"angle": "C3-Si2-C4", "value_degrees": 110.4}
{"angle": "C3-Si2-C5", "value_degrees": 109.3}
{"angle": "C4-Si2-C5", "value_degrees": 107.7}
{"angle": "Si2-C5-C6", "value_degrees": 114.6}
{"angle": "Si2-C5-S13", "value_degrees": 110.7}
{"angle": "C6-C5-S13", "value_degrees": 105.2}
{"angle": "C5-C6-C7", "value_degrees": 105.6}
{"angle": "C6-C7-S8", "value_degrees": 110.2}
{"angle": "C6-C7-C12", "value_degrees": 106.9}
{"angle": "S8-C7-C12", "value_degrees": 112.8}
{"angle": "C7-S8-N9", "value_degrees": 103.1}